Deprotonation enthalpies (computed, isolated molecules, 298.15 K, ±0.4 kcal/mol)

N#CCC1C=CC1:

ion formed       atom  deprotonation enthalpy (kcal/mol)
N#C[CH-]C1C=CC1  C     371.3

COCC(=O)CN:

ion formed      atom  deprotonation enthalpy (kcal/mol)
CO[CH-]C(=O)CN  C     360.8
COCC(=O)[CH-]N  C     361.0
COCC(=O)C[NH-]  N     384.4

O=C(O)c1cc(S)on1:

ion formed           atom  deprotonation enthalpy (kcal/mol)
O=C(O)c1cc([S-])on1  S     314.9
O=C([O-])c1cc(S)on1  O     332.6

CC(=O)C=CN:

ion formed       atom  deprotonation enthalpy (kcal/mol)
CC(=O)C=C[NH-]   N     354.7
[CH2-]C(=O)C=CN  C     369.5

Oc1cocn1:

ion formed   atom  deprotonation enthalpy (kcal/mol)
[O-]c1cocn1  O     349.5

CCc1cc(C(=O)Nc2ccsc2)cc([Si](C)(C)C)c1:

ion formed                                 atom  deprotonation enthalpy (kcal/mol)
CCc1cc(C(=O)[N-]c2ccsc2)cc([Si](C)(C)C)c1  N     340.4